Tautomers (calculated, gas phase, 298.15 K, ±1.5 kJ/mol)

tautomer A	tautomer B	ΔH (A to B) (kJ/mol)	ΔG (A to B) (kJ/mol)	B at equilibrium (%)
CC1=NC=CCC1=N	Cc1ncccc1N	-115	-112	>99
C=C1NC=CC=C1N	Cc1ncccc1N	-92	-92	>99
C=C1NC=CCC1=N	Cc1ncccc1N	-132	-129	>99
CC(=O)CCF	CC(O)=CCF	40	44	<1
C=C(O)CCF	CC(O)=CCF	-8	-10	98
C=C(O)OCCC(C)C	CC(=O)OCCC(C)C	-107	-110	>99
CC(CBr)=[N+]([O-])O	CC(CBr)[N+](=O)[O-]	-42	-40	>99
C#Cc1c[nH]ccc1=N	C#Cc1cnccc1N	-69	-68	>99
N=C(O)c1ccncc1	NC(=O)c1ccncc1	-47	-49	>99
COC=C(O)N(C)CN	COCC(=O)N(C)CN	-88	-90	>99
O=[N+]([O-])C1=NC(=S)CS1	O=[N+]([O-])c1nc(S)cs1	-52	-53	>99